Calculated effects of one substituent (isolated molecules, 298.15 K, machine-learned potential, ±2 kJ/mol)

Bond dissociation enthalpy:

| substituent | molecule | product | bond dissociation enthalpy (kJ/mol) |
| --- | --- | --- | --- |
| H | COC(O)CC=O | COC(O)[CH]C=O + [H] | 394.5 |
| difluoromethyl | COC(O)(CC=O)C(F)F | COC(O)([CH]C=O)C(F)F + [H] | 393.7 |
| hydroxy | COC(O)(O)CC=O | COC(O)(O)[CH]C=O + [H] | 397.0 |
| 4-cyanophenyl | COC(O)(CC=O)c1ccc(C#N)cc1 | COC(O)([CH]C=O)c1ccc(C#N)cc1 + [H] | 397.0 |
| dimethylphosphino | COC(O)(CC=O)P(C)C | COC(O)([CH]C=O)P(C)C + [H] | 378.6 |

Hydrolysis of the C(=O)-N bond with O:

| substituent | molecule | product | reaction enthalpy (kJ/mol) |
| --- | --- | --- | --- |
| methyl | CCN(C)C(=O)CSC | CCNC + CSCC(=O)O | 31.1 |
| amino | CSCC(=O)N(C)CN | CNCN + CSCC(=O)O | 35.8 |
| phenyl | CSCC(=O)N(C)Cc1ccccc1 | CNCc1ccccc1 + CSCC(=O)O | 34.2 |
| methoxycarbonyl | COC(=O)CN(C)C(=O)CSC | CNCC(=O)OC + CSCC(=O)O | 30.9 |
| allyl | C=CCCN(C)C(=O)CSC | C=CCCNC + CSCC(=O)O | 32.8 |

Proton affinity:

| substituent | molecule | product | proton affinity (kJ/mol) |
| --- | --- | --- | --- |
| ethynyl | C#CCOCOCC=C | C#CC[OH+]COCC=C | 826.2 |
| methylsulfonyl | C=CCOCOCS(C)(=O)=O | C=CCOC[OH+]CS(C)(=O)=O | 786.3 |
| mercapto | C=CCOCOCS | C=CCOC[OH+]CS | 804.7 |
| acetoxy | C=CCOCOCOC(C)=O | C=CCOC[OH+]COC(C)=O | 833.9 |
| 2-thienyl | C=CCOCOCc1cccs1 | C=CCOC[OH+]Cc1cccs1 | 854.7 |